## Conformers of CCOC(=O)/C=C/c1ccccc1, calculated (gas phase, atoms numbered as in the SMILES, hydrogens last, ±0.1 kcal/mol)

conformer,shape,energy above the lowest (kcal/mol)
1,C1-C2-O3-C4 -180°; C2-O3-C4-O5 0°; O3-C4-C6-C7 179°; C6-C7-C8-C9 179°,0.00
2,C1-C2-O3-C4 -82°; C2-O3-C4-O5 -1°; O3-C4-C6-C7 -179°; C6-C7-C8-C9 3°,0.08
3,C1-C2-O3-C4 179°; C2-O3-C4-O5 0°; O3-C4-C6-C7 1°; C6-C7-C8-C9 -174°,0.63
4,C1-C2-O3-C4 -83°; C2-O3-C4-O5 -1°; O3-C4-C6-C7 -1°; C6-C7-C8-C9 -177°,0.73